## Calculated conformers of OC[C@@H](CC1CCC1)C1CC1 (gas phase, atoms numbered as in the SMILES, hydrogens last, machine-learned potential, ±0.1 kcal/mol)

| conformer | shape | ΔE (kcal/mol) |
| --- | --- | --- |
| 1 | H12-O1-C2-C3 -69°; O1-C2-C3-C4 64°; C2-C3-C4-C5 -173°; C3-C4-C5-C6 172°; C2-C3-C9-C10 146° | 0.00 |
| 2 | H12-O1-C2-C3 51°; O1-C2-C3-C4 177°; C2-C3-C4-C5 -67°; C3-C4-C5-C6 78°; C2-C3-C9-C10 86° | 0.06 |
| 3 | H12-O1-C2-C3 -175°; O1-C2-C3-C4 -57°; C2-C3-C4-C5 -60°; C3-C4-C5-C6 -65°; C2-C3-C9-C10 152° | 0.13 |
| 4 | H12-O1-C2-C3 -177°; O1-C2-C3-C4 -62°; C2-C3-C4-C5 -171°; C3-C4-C5-C6 170°; C2-C3-C9-C10 76° | 0.21 |
| 5 | H12-O1-C2-C3 178°; O1-C2-C3-C4 55°; C2-C3-C4-C5 60°; C3-C4-C5-C6 73°; C2-C3-C9-C10 86° | 0.76 |